Computed isomers (isolated molecules, 298.15 K, ±1.1 kJ/mol)

**C10H12O3**

{"isomer": "C#CC[C@H](O)/C=C\\C(=O)CC(C)=O", "delta_h_relative_to_the_lowest_isomer_listed_kj_per_mol": 8.3}
{"isomer": "C#CC[C@H](O)/C=C/C(=O)CC(C)=O", "delta_h_relative_to_the_lowest_isomer_listed_kj_per_mol": 0.0}

**C12H18N4O**

{"isomer": "CN(c1ncncn1)[C@H]1CO[C@H]2CCCC[C@H]12", "delta_h_relative_to_the_lowest_isomer_listed_kj_per_mol": 2.3}
{"isomer": "CN(c1ncncn1)[C@H]1CO[C@H]2CCCC[C@@H]12", "delta_h_relative_to_the_lowest_isomer_listed_kj_per_mol": 7.1}
{"isomer": "CN(c1ncncn1)[C@H]1CO[C@@H]2CCCC[C@@H]21", "delta_h_relative_to_the_lowest_isomer_listed_kj_per_mol": 0.0}
{"isomer": "CN(c1ncncn1)[C@H]1CO[C@@H]2CCCC[C@H]21", "delta_h_relative_to_the_lowest_isomer_listed_kj_per_mol": 6.9}

**C12H16O3S**

{"isomer": "CC(C)[C@H]1COCO[C@@H]1C(=O)c1ccsc1", "delta_h_relative_to_the_lowest_isomer_listed_kj_per_mol": 0.0}
{"isomer": "CC(C)[C@H]1COCO[C@H]1C(=O)c1ccsc1", "delta_h_relative_to_the_lowest_isomer_listed_kj_per_mol": 4.0}

**C15H28N4O3S**

{"isomer": "O=C(O[C@H]1SCN(CCO)[C@@H]2CCCCNC[C@H]12)[C@@H]1CNCN1", "delta_h_relative_to_the_lowest_isomer_listed_kj_per_mol": 22.7}
{"isomer": "O=C(O[C@H]1SCN(CCO)[C@H]2CCCCNC[C@@H]12)[C@@H]1CNCN1", "delta_h_relative_to_the_lowest_isomer_listed_kj_per_mol": 8.1}
{"isomer": "O=C(O[C@H]1SCN(CCO)[C@@H]2CCCCNC[C@H]12)[C@H]1CNCN1", "delta_h_relative_to_the_lowest_isomer_listed_kj_per_mol": 36.8}
{"isomer": "O=C(O[C@H]1SCN(CCO)[C@H]2CCCCNC[C@H]12)[C@H]1CNCN1", "delta_h_relative_to_the_lowest_isomer_listed_kj_per_mol": 0.0}